**Calculated conformers (isolated molecules, atoms numbered as in the SMILES, hydrogens last, machine-learned potential, ±0.4 kJ/mol)**

c1cc(SCc2cscn2)c2c(n1)CCNCC2

{"conformer": "1", "shape": "C2-C3-S4-C5 66°; C3-S4-C5-C6 62°; S4-C5-C6-C7 -101°", "delta_e_kj_per_mol": 0.0}
{"conformer": "2", "shape": "C2-C3-S4-C5 104°; C3-S4-C5-C6 -48°; S4-C5-C6-C7 -74°", "delta_e_kj_per_mol": 3.7}
{"conformer": "3", "shape": "C2-C3-S4-C5 -106°; C3-S4-C5-C6 60°; S4-C5-C6-C7 -96°", "delta_e_kj_per_mol": 3.9}
{"conformer": "4", "shape": "C2-C3-S4-C5 -106°; C3-S4-C5-C6 46°; S4-C5-C6-C7 77°", "delta_e_kj_per_mol": 6.2}
{"conformer": "5", "shape": "C2-C3-S4-C5 -86°; C3-S4-C5-C6 -62°; S4-C5-C6-C7 -86°", "delta_e_kj_per_mol": 6.8}

CS(=O)(=O)[C@]1(NCC2CC2)CC[C@H]2C[C@H]2C1

{"conformer": "1", "shape": "C1-S2-C5-N6 -169°; S2-C5-N6-C7 -67°; C5-N6-C7-C8 -174°; N6-C7-C8-C9 150°", "delta_e_kj_per_mol": 0.0}
{"conformer": "2", "shape": "C1-S2-C5-N6 67°; S2-C5-N6-C7 -175°; C5-N6-C7-C8 -167°; N6-C7-C8-C9 152°", "delta_e_kj_per_mol": 0.2}
{"conformer": "3", "shape": "C1-S2-C5-N6 -169°; S2-C5-N6-C7 -63°; C5-N6-C7-C8 -161°; N6-C7-C8-C9 46°", "delta_e_kj_per_mol": 2.4}
{"conformer": "4", "shape": "C1-S2-C5-N6 56°; S2-C5-N6-C7 63°; C5-N6-C7-C8 176°; N6-C7-C8-C9 154°", "delta_e_kj_per_mol": 3.9}
{"conformer": "5", "shape": "C1-S2-C5-N6 -50°; S2-C5-N6-C7 -177°; C5-N6-C7-C8 174°; N6-C7-C8-C9 -151°", "delta_e_kj_per_mol": 5.7}

CS(=O)(=O)[C@]1(NCC2CC2)CC[C@H]2C[C@@H]2C1

{"conformer": "1", "shape": "C1-S2-C5-N6 -166°; S2-C5-N6-C7 -59°; C5-N6-C7-C8 -153°; N6-C7-C8-C9 43°; S2 on C5 equatorial; N6 on C5 axial; C14 on C13 equatorial; C14 on C15 equatorial", "delta_e_kj_per_mol": 0.0}
{"conformer": "2", "shape": "C1-S2-C5-N6 -62°; S2-C5-N6-C7 178°; C5-N6-C7-C8 174°; N6-C7-C8-C9 -83°", "delta_e_kj_per_mol": 2.1}
{"conformer": "3", "shape": "C1-S2-C5-N6 -61°; S2-C5-N6-C7 -178°; C5-N6-C7-C8 -155°; N6-C7-C8-C9 44°", "delta_e_kj_per_mol": 6.1}
{"conformer": "4", "shape": "C1-S2-C5-N6 41°; S2-C5-N6-C7 71°; C5-N6-C7-C8 172°; N6-C7-C8-C9 -84°", "delta_e_kj_per_mol": 12.2}

CS(=O)(=O)[C@]1(NCC2CC2)CC[C@@H]2C[C@@H]2C1

{"conformer": "1", "shape": "C1-S2-C5-N6 -167°; S2-C5-N6-C7 -65°; C5-N6-C7-C8 -174°; N6-C7-C8-C9 152°", "delta_e_kj_per_mol": 0.0}
{"conformer": "2", "shape": "C1-S2-C5-N6 -63°; S2-C5-N6-C7 174°; C5-N6-C7-C8 168°; N6-C7-C8-C9 -83°", "delta_e_kj_per_mol": 0.0}
{"conformer": "3", "shape": "C1-S2-C5-N6 48°; S2-C5-N6-C7 58°; C5-N6-C7-C8 169°; N6-C7-C8-C9 -151°", "delta_e_kj_per_mol": 4.0}
{"conformer": "4", "shape": "C1-S2-C5-N6 165°; S2-C5-N6-C7 59°; C5-N6-C7-C8 -175°; N6-C7-C8-C9 83°", "delta_e_kj_per_mol": 4.9}
{"conformer": "5", "shape": "C1-S2-C5-N6 56°; S2-C5-N6-C7 168°; C5-N6-C7-C8 178°; N6-C7-C8-C9 152°", "delta_e_kj_per_mol": 6.0}

COc1ccc([C@H]2C(=O)NC(=O)[C@H]2[N+](=O)[O-])cc1

{"conformer": "1", "shape": "C1-O2-C3-C4 179°; C5-C6-C7-C8 150°; C11-C13-N14-O15 44°", "delta_e_kj_per_mol": 0.0}
{"conformer": "2", "shape": "C1-O2-C3-C4 -180°; C5-C6-C7-C8 -34°; C11-C13-N14-O15 44°", "delta_e_kj_per_mol": 0.9}

C[C@H]1C[C@H]1/C=C/CO

{"conformer": "1", "shape": "C3-C4-C5-C6 -149°; C5-C6-C7-O8 -118°; C6-C7-O8-H20 54°", "delta_e_kj_per_mol": 0.0}
{"conformer": "2", "shape": "C3-C4-C5-C6 -148°; C5-C6-C7-O8 119°; C6-C7-O8-H20 -53°", "delta_e_kj_per_mol": 0.1}
{"conformer": "3", "shape": "C3-C4-C5-C6 -15°; C5-C6-C7-O8 120°; C6-C7-O8-H20 -53°", "delta_e_kj_per_mol": 2.8}
{"conformer": "4", "shape": "C3-C4-C5-C6 -147°; C5-C6-C7-O8 8°; C6-C7-O8-H20 60°", "delta_e_kj_per_mol": 2.9}
{"conformer": "5", "shape": "C3-C4-C5-C6 -21°; C5-C6-C7-O8 6°; C6-C7-O8-H20 60°", "delta_e_kj_per_mol": 5.5}